Calculated geometry and vibrations (gas phase, Å, at the energy minimum):

C=C[C@H]1CC[C@@H](C#N)C[C@@H]1C(F)(F)F, C10H12F3N

26
C=C[C@H]1CC[C@@H](C#N)C[C@@H]1C(F)(F)F
C -2.226 -0.256 -2.426
C -1.759 0.246 -1.286
C -0.387 -0.029 -0.748
C 0.460 1.247 -0.852
C 1.880 1.049 -0.342
C 1.878 0.538 1.102
C 1.350 1.570 2.005
N 0.899 2.379 2.697
C 1.041 -0.740 1.216
C -0.387 -0.524 0.710
C -1.176 -1.806 0.883
F -0.758 -2.765 0.043
F -1.048 -2.295 2.125
F -2.483 -1.634 0.673
H -1.637 -0.945 -3.018
H -3.209 -0.001 -2.793
H -2.375 0.927 -0.706
H 0.079 -0.803 -1.365
H -0.025 2.046 -0.284
H 0.479 1.566 -1.894
H 2.444 1.978 -0.410
H 2.394 0.305 -0.954
H 2.898 0.325 1.422
H 1.524 -1.511 0.613
H 1.027 -1.085 2.247
H -0.885 0.217 1.343

Harmonic vibrations (cm^-1): 47, 60, 77, 88, 150, 172, 188, 254, 265, 292, 302, 358, 367, 391, 460, 479, 491, 564, 574, 590, 659, 678, 718, 806, 820, 866, 911, 936, 940, 971, 981, 1018, 1019, 1063, 1092, 1097, 1128, 1156, 1182, 1192, 1208, 1241, 1254, 1291, 1305, 1313, 1322, 1334, 1365, 1368, 1381, 1384, 1402, 1422, 1466, 1490, 1498, 1505, 1695, 2288, 3026, 3035, 3044, 3046, 3056, 3074, 3096, 3102, 3122, 3140, 3148, 3239
Zero-point energy: 130.2 kcal/mol
Entropy at 298.15 K (vibrations below 60 cm^-1 counted as 60): 475.0 J/(mol K)
Rotational constants (GHz): 0.910, 0.570, 0.437

N#CCC(=O)Nc1cccc(C(N)=O)c1, C10H9N3O2

24
N#CCC(=O)Nc1cccc(C(N)=O)c1
N 1.024 2.337 4.260
C 0.137 1.636 4.016
C -0.939 0.744 3.602
C -0.870 0.275 2.145
O -1.774 -0.412 1.715
N 0.226 0.670 1.450
C 0.533 0.396 0.101
C 1.610 1.084 -0.457
C 1.980 0.845 -1.773
C 1.277 -0.073 -2.542
C 0.199 -0.753 -1.986
C -0.524 -1.732 -2.862
N -1.742 -2.151 -2.423
O -0.035 -2.139 -3.899
C -0.174 -0.531 -0.661
H -0.939 -0.148 4.227
H -1.901 1.235 3.736
H 0.878 1.269 1.931
H 2.157 1.801 0.141
H 2.817 1.381 -2.196
H 1.546 -0.279 -3.567
H -2.237 -1.655 -1.707
H -2.269 -2.728 -3.052
H -0.982 -1.072 -0.200

Harmonic vibrations (cm^-1): 24, 48, 60, 80, 86, 120, 155, 234, 261, 309, 319, 346, 351, 389, 418, 482, 506, 524, 546, 557, 583, 626, 641, 683, 698, 760, 766, 822, 918, 933, 939, 949, 960, 989, 1003, 1017, 1090, 1117, 1146, 1186, 1232, 1245, 1281, 1311, 1321, 1354, 1392, 1453, 1472, 1518, 1593, 1629, 1649, 1660, 1755, 1758, 2296, 3085, 3134, 3174, 3202, 3221, 3253, 3594, 3607, 3741
Zero-point energy: 113.8 kcal/mol
Entropy at 298.15 K (vibrations below 60 cm^-1 counted as 60): 495.3 J/(mol K)
Rotational constants (GHz): 1.306, 0.310, 0.252

O=C/C(O)=C/C(=O)CC(F)F, C6H6F2O3

17
O=C/C(O)=C/C(=O)CC(F)F
O -0.062 -2.683 -2.776
C 0.976 -2.349 -2.262
C 1.047 -1.353 -1.149
O 2.286 -1.130 -0.735
C -0.061 -0.759 -0.643
C 0.063 0.199 0.436
O 1.161 0.497 0.914
C -1.198 0.808 1.001
C -0.946 2.155 1.625
F -0.654 3.056 0.651
F -2.080 2.583 2.239
H 1.951 -2.751 -2.575
H 2.215 -0.460 -0.011
H -1.020 -1.015 -1.063
H -1.963 0.908 0.233
H -1.582 0.133 1.768
H -0.134 2.162 2.346

Harmonic vibrations (cm^-1): 17, 58, 95, 115, 135, 179, 185, 276, 318, 386, 461, 501, 531, 566, 609, 632, 772, 821, 902, 908, 943, 968, 1014, 1064, 1099, 1149, 1157, 1205, 1243, 1334, 1372, 1399, 1414, 1446, 1460, 1472, 1648, 1695, 1775, 2993, 3062, 3120, 3142, 3230, 3300
Zero-point energy: 74.6 kcal/mol
Entropy at 298.15 K (vibrations below 60 cm^-1 counted as 60): 434.7 J/(mol K)
Rotational constants (GHz): 2.687, 0.450, 0.414

CP(C)c1cccc([C@H](O)C[C@@H](N)c2ccccc2CO)c1, C18H24NO2P

46
CP(C)c1cccc([C@H](O)C[C@@H](N)c2ccccc2CO)c1
C 0.911 -4.719 -1.515
P -0.700 -3.835 -1.445
C -0.368 -2.536 -2.702
C -0.476 -2.886 0.108
C -1.437 -3.027 1.111
C -1.305 -2.346 2.317
C -0.223 -1.499 2.529
C 0.737 -1.326 1.534
C 1.875 -0.334 1.693
O 2.117 0.006 3.040
C 1.613 0.907 0.828
C 0.353 1.682 1.231
N 0.588 2.291 2.545
C -0.074 2.633 0.126
C 0.338 3.963 0.129
C -0.004 4.830 -0.904
C -0.768 4.364 -1.963
C -1.188 3.038 -1.979
C -0.857 2.166 -0.945
C -1.336 0.730 -0.985
O -2.193 0.440 -2.073
C 0.607 -2.034 0.341
H 1.761 -4.042 -1.416
H 0.954 -5.460 -0.718
H 0.985 -5.241 -2.469
H -1.168 -1.797 -2.692
H -0.352 -3.009 -3.684
H 0.589 -2.035 -2.546
H -2.283 -3.680 0.943
H -2.047 -2.476 3.093
H -0.108 -0.977 3.468
H 2.788 -0.810 1.325
H 1.555 0.774 3.237
H 2.475 1.578 0.892
H 1.528 0.598 -0.215
H -0.448 0.956 1.383
H 1.329 2.979 2.491
H -0.241 2.772 2.868
H 0.933 4.341 0.950
H 0.327 5.858 -0.877
H -1.037 5.025 -2.775
H -1.772 2.666 -2.809
H -1.821 0.465 -0.041
H -0.490 0.052 -1.094
H -3.037 0.868 -1.915
H 1.370 -1.914 -0.422

Harmonic vibrations (cm^-1): 20, 27, 40, 51, 62, 84, 87, 111, 116, 158, 177, 203, 208, 215, 222, 240, 259, 269, 269, 276, 303, 315, 328, 339, 368, 375, 424, 434, 452, 466, 484, 527, 551, 587, 609, 629, 671, 691, 712, 721, 723, 729, 734, 768, 796, 810, 823, 831, 846, 874, 884, 888, 916, 920, 942, 949, 963, 969, 985, 990, 996, 1003, 1005, 1014, 1071, 1073, 1096, 1103, 1114, 1133, 1142, 1171, 1179, 1185, 1203, 1221, 1227, 1235, 1262, 1294, 1305, 1307, 1317, 1320, 1329, 1340, 1344, 1362, 1384, 1398, 1418, 1433, 1444, 1467, 1468, 1475, 1477, 1485, 1489, 1492, 1494, 1511, 1520, 1621, 1626, 1637, 1654, 1655, 3018, 3022, 3027, 3028, 3042, 3063, 3088, 3090, 3106, 3112, 3128, 3128, 3137, 3174, 3174, 3187, 3189, 3200, 3203, 3209, 3494, 3581, 3601, 3840
Zero-point energy: 244.1 kcal/mol
Entropy at 298.15 K (vibrations below 60 cm^-1 counted as 60): 650.2 J/(mol K)
Rotational constants (GHz): 0.363, 0.184, 0.141